**Calculated geometry (isolated molecules, Å, at the energy minimum)**

27
C13H14
C 1.265 1.414 0.299
C 0.781 0.302 -0.393
C -1.219 -0.334 1.012
C -4.059 0.437 -1.386
H -5.077 0.169 -1.519
H -1.422 2.001 -0.451
H 1.332 -1.367 -1.618
H -2.228 -2.741 1.862
C -1.496 1.097 -1.058
H -0.827 -0.935 -1.002
H -2.292 -0.521 0.956
H 3.740 -0.834 -1.621
C -0.690 -0.036 -0.397
H 4.574 1.146 -0.387
C 1.692 -0.498 -1.082
C 2.621 1.718 0.301
C -1.161 -2.625 2.005
C 3.051 -0.199 -1.082
H 0.535 -1.422 1.799
H -1.056 1.331 -2.028
H 0.580 2.049 0.847
C 3.519 0.911 -0.390
C -0.536 -1.505 1.646
H -1.075 0.557 1.632
H 2.977 2.582 0.843
H -0.626 -3.451 2.452
C -2.904 0.753 -1.240
SMILES: C#CC[C@H](CC=C)c1ccccc1

27
C13H14
C -1.405 1.169 -0.419
H 3.160 1.708 -0.426
C -2.270 -1.845 2.244
H 0.179 0.617 1.510
C -0.491 0.119 -0.436
H -2.947 2.224 -1.473
H 0.927 -1.639 2.182
C -1.267 -0.467 -2.653
C 0.425 -0.121 0.741
C -2.242 1.405 -1.505
H 1.769 2.268 0.606
C -1.139 -1.719 1.846
H -2.825 0.766 -3.471
H -1.211 -1.110 -3.520
H -3.266 -1.964 2.590
C 1.876 0.074 0.365
H 0.269 -1.521 -1.603
H 2.249 -0.610 -0.387
C -2.175 0.587 -2.626
H 0.461 -2.281 0.618
C -0.432 -0.696 -1.567
C 2.851 0.504 1.423
H -1.468 1.803 0.456
C 2.437 1.462 0.337
H 3.853 0.106 1.392
C 0.223 -1.515 1.358
H 2.459 0.675 2.416
SMILES: C#CC[C@H](c1ccccc1)C1CC1

28
C12H15P
C -2.475 0.225 -1.824
C -0.029 3.701 0.756
H -2.772 0.456 -2.837
H 1.909 1.346 1.721
H 3.453 -0.400 -0.242
H -0.423 0.763 -2.150
H 1.666 -1.634 -1.681
H 0.203 -2.426 -1.065
H 1.781 -3.177 -0.809
H -0.390 4.659 0.479
C 1.253 -2.225 -0.861
C 3.208 -0.955 0.666
C -3.019 -0.526 0.393
H 1.259 0.662 -0.587
C -0.743 0.111 -0.135
H 0.315 0.915 2.307
C 0.859 1.280 1.434
C -1.694 -0.356 0.775
P 1.418 -1.368 0.752
H -3.742 -0.887 1.111
H -1.395 -0.597 1.787
C -3.414 -0.235 -0.909
C 0.376 2.613 1.082
H 3.780 -1.883 0.674
C 0.697 0.283 0.272
H -4.444 -0.368 -1.207
H 3.512 -0.375 1.535
C -1.150 0.397 -1.437
SMILES: C#CC[C@H](c1ccccc1)P(C)C

26
C11H12O2S
H 0.711 -4.129 0.721
O -1.653 2.844 -1.259
H 3.222 1.745 2.915
C 1.018 -2.436 -0.565
H -3.256 0.664 -2.015
S -1.197 1.490 -1.399
C 1.959 1.892 1.039
C 2.624 1.810 2.041
H -0.714 1.516 0.876
H -0.914 -0.412 2.087
H -0.531 -2.827 2.422
C 0.539 -3.072 0.576
C -0.379 -0.983 1.339
C -0.160 -2.342 1.530
H -3.058 0.624 -0.242
H 0.849 3.008 -0.347
H 1.563 -2.999 -1.309
H 1.163 -0.592 -1.651
C 0.098 -0.340 0.198
C -0.152 1.132 0.023
C 1.124 1.971 -0.154
C -2.583 0.417 -1.197
C 0.803 -1.077 -0.755
H -2.254 -0.615 -1.264
O -0.494 1.099 -2.588
H 1.675 1.612 -1.023
SMILES: C#CC[C@H](c1ccccc1)S(C)(=O)=O

33
C17H16
H -3.632 0.992 3.527
H 0.618 -2.011 -1.561
H -0.618 2.221 0.067
C -3.818 0.207 2.796
C -1.108 1.302 0.367
H 1.312 -1.017 -2.818
H 4.693 1.936 -1.044
C -2.731 0.167 1.759
C -2.092 1.336 1.343
H 3.604 -0.845 2.023
H 2.449 1.701 -2.045
C 2.704 1.139 -1.155
H -1.109 -2.017 -0.267
H -2.830 -1.952 1.466
C 3.970 1.271 -0.592
H -3.891 -0.742 3.324
H -4.787 0.406 2.336
H 1.356 -1.058 1.035
C 3.357 -0.290 1.130
C -1.363 -1.066 0.180
H 5.281 0.657 0.993
C 4.300 0.554 0.552
C -0.758 -1.275 -2.969
H 0.237 0.989 -1.891
C 1.753 0.296 -0.583
C 0.447 -1.114 -2.159
C 0.399 0.123 -1.245
C 2.092 -0.416 0.568
C -0.724 0.100 -0.230
C -2.350 -1.031 1.162
H -2.635 -1.469 -4.224
H -2.368 2.282 1.791
C -1.756 -1.376 -3.637
SMILES: C#CC[C@H](c1ccccc1)c1ccc(C)cc1

34
C17H16O
C 0.551 0.482 1.547
O -2.421 1.145 3.485
H 0.256 4.614 -2.279
C 0.120 0.631 0.222
H 2.354 -4.840 -1.482
H -0.557 -1.784 -0.749
H -3.860 2.451 2.757
H 1.584 0.217 1.739
H -0.256 0.415 -2.571
C -2.098 1.147 1.073
H -1.583 1.110 -0.995
H 3.549 -0.731 -1.307
C 2.772 -1.484 -1.257
C -1.209 0.966 0.009
C 2.104 -3.796 -1.358
C -0.311 0.658 2.611
C -3.775 1.493 3.274
H 0.009 -4.164 -1.066
C 0.786 -3.414 -1.124
H -3.122 1.412 0.862
C 1.456 -1.092 -1.020
H -4.295 0.725 2.699
C 3.098 -2.826 -1.423
H 1.424 0.627 -3.000
C 0.466 -2.073 -0.953
C 1.114 0.380 -0.891
C 0.369 3.559 -2.285
C -1.648 0.992 2.377
C 0.669 0.910 -2.265
H 4.125 -3.114 -1.598
H -4.222 1.572 4.259
C 0.493 2.360 -2.290
H 2.036 0.907 -0.632
H 0.024 0.545 3.632
SMILES: C#CC[C@H](c1ccccc1)c1ccc(OC)cc1